Deprotonation enthalpies (computed, isolated molecules, 298.15 K, ±0.5 kcal/mol)

C=CC1CC(CN)CO1:

| ion formed | atom | deprotonation enthalpy (kcal/mol) |
| --- | --- | --- |
| C=CC1CC(C[NH-])CO1 | N | 390.4 |

C=CC1CC(CO)CO1:

| ion formed | atom | deprotonation enthalpy (kcal/mol) |
| --- | --- | --- |
| C=CC1CC(C[O-])CO1 | O | 370.4 |

C=CC1CC(S)CO1:

| ion formed | atom | deprotonation enthalpy (kcal/mol) |
| --- | --- | --- |
| C=CC1CC([S-])CO1 | S | 346.0 |

C=CC1COC(CN)C1:

| ion formed | atom | deprotonation enthalpy (kcal/mol) |
| --- | --- | --- |
| C=CC1COC(C[NH-])C1 | N | 392.7 |

CC(=O)C1CC(C)CO1:

| ion formed | atom | deprotonation enthalpy (kcal/mol) |
| --- | --- | --- |
| [CH2-]C(=O)C1CC(C)CO1 | C | 364.4 |
| CC(=O)[C-]1CC(C)CO1 | C | 369.6 |

CC(=O)C1CC(N)CO1:

| ion formed | atom | deprotonation enthalpy (kcal/mol) |
| --- | --- | --- |
| [CH2-]C(=O)C1CC(N)CO1 | C | 360.6 |
| CC(=O)[C-]1CC(N)CO1 | C | 368.5 |
| CC(=O)C1CC([NH-])CO1 | N | 383.8 |